Calculated isomers (isolated molecules, 298.15 K):

C12H12N2O (±0.7 kcal/mol):

isomer	enthalpy above the lowest of these (kcal/mol)
C=C[C@H](CC#N)O/C=C\c1ccncc1	51.7
OCc1ccc(Cc2ccccc2)nn1	33.1
N#Cc1ccc([C@H](C#N)CCCO)cc1	21.0
N#CCC[C@](O)(C#N)Cc1ccccc1	19.5
OCCc1ncccc1-c1ccncc1	13.8
CC(=O)NC/C=C/c1cccc(C#N)c1	12.9
N#CN1C[C@H](Cc2ccccc2)CC1=O	11.5
OCc1ccnc(Cc2ccccc2)n1	9.9
N#C[C@H]1CCN(c2ccccc2)C(=O)C1	6.8
Cc1ccc(-c2nccc(CO)n2)cc1	5.2
CC(=O)c1c[nH]c(Cc2ccccc2)n1	0.6
CC(=O)c1nc(Cc2ccccc2)c[nH]1	0.0

C6H8O3S (±0.2 kcal/mol):

isomer	enthalpy above the lowest of these (kcal/mol)
CC#C[C@H]1O[C@H]1S(C)(=O)=O	2.8
CC#C[C@H]1O[C@@H]1S(C)(=O)=O	0.0

C12H10FN (±0.6 kcal/mol):

isomer	enthalpy above the lowest of these (kcal/mol)
C#CC/C=C/C=N/c1ccc(F)cc1	69.0
C#CC[C@H](C#N)Cc1ccc(F)cc1	49.5
C=C(/C=C/c1ccc(C#N)cc1)CF	32.3
Fc1cncc(Cc2ccccc2)c1	9.6
Fc1ccncc1Cc1ccccc1	7.8
Cc1ccc(-c2cccnc2F)cc1	0.0